## Conformers (computed, gas phase, atoms numbered as in the SMILES, hydrogens last, ±0.004 eV)

### N#CCC/N=C\c1ccc(C(F)(F)F)cc1

conformer: shape | relative energy (eV)
1: C2-C3-C4-N5 -68°; C3-C4-N5-C6 125°; N5-C6-C7-C8 -64°; C9-C10-C11-F12 25° | 0.000
2: C2-C3-C4-N5 -65°; C3-C4-N5-C6 113°; N5-C6-C7-C8 72°; C9-C10-C11-F12 35° | 0.013
3: C2-C3-C4-N5 177°; C3-C4-N5-C6 147°; N5-C6-C7-C8 40°; C9-C10-C11-F12 121° | 0.028
4: C2-C3-C4-N5 -67°; C3-C4-N5-C6 137°; N5-C6-C7-C8 44°; C9-C10-C11-F12 -32° | 0.031
5: C2-C3-C4-N5 176°; C3-C4-N5-C6 119°; N5-C6-C7-C8 129°; C9-C10-C11-F12 -34° | 0.069

### N#CCC/N=C/c1ccc(N)cc1

1: C2-C3-C4-N5 -67°; C3-C4-N5-C6 115°; N5-C6-C7-C8 1°; C9-C10-N11-H21 158° | 0.000
2: C2-C3-C4-N5 -177°; C3-C4-N5-C6 -124°; N5-C6-C7-C8 0°; C9-C10-N11-H21 -158° | 0.011
3: C2-C3-C4-N5 61°; C3-C4-N5-C6 126°; N5-C6-C7-C8 180°; C9-C10-N11-H21 -25° | 0.052
4: C2-C3-C4-N5 -180°; C3-C4-N5-C6 -180°; N5-C6-C7-C8 0°; C9-C10-N11-H21 25° | 0.072

### N#CC/N=C/C(=O)O

1: C2-C3-N4-C5 -125°; N4-C5-C6-O7 179°; C5-C6-O8-H12 0°; hydrogen bond O8-H···N4 2.07 Å | 0.000
2: C2-C3-N4-C5 -179°; N4-C5-C6-O7 180°; C5-C6-O8-H12 0°; hydrogen bond O8-H···N4 2.07 Å | 0.053
3: C2-C3-N4-C5 -124°; N4-C5-C6-O7 179°; C5-C6-O8-H12 -180° | 0.085
4: C2-C3-N4-C5 179°; N4-C5-C6-O7 -179°; C5-C6-O8-H12 180° | 0.150

12
N#CC/N=C/C(=O)O conformer 1, 0.000 eV
N 2.449 -0.765 -2.374
C 1.910 -0.847 -1.356
C 1.238 -0.943 -0.057
N -0.090 -0.354 -0.141
C -0.382 0.557 0.690
C -1.755 1.165 0.631
O -2.100 2.014 1.404
O -2.534 0.681 -0.335
H 1.126 -1.998 0.190
H 1.865 -0.471 0.705
H 0.286 0.948 1.457
H -2.015 0.014 -0.814

12
N#CC/N=C/C(=O)O conformer 2, 0.053 eV
N -0.903 -3.444 0.770
C -0.383 -2.416 0.855
C 0.290 -1.122 0.988
N -0.150 -0.203 -0.058
C 0.378 0.949 -0.072
C -0.056 1.918 -1.134
O 0.401 3.025 -1.198
O -0.972 1.445 -1.976
H 1.367 -1.283 0.928
H 0.063 -0.713 1.973
H 1.132 1.310 0.628
H -1.167 0.533 -1.704

12
N#CC/N=C/C(=O)O conformer 3, 0.085 eV
N 1.396 0.874 3.259
C 1.444 0.593 2.139
C 1.527 0.208 0.727
N 0.260 0.473 0.060
C -0.277 -0.519 -0.514
C -1.565 -0.389 -1.260
O -2.065 -1.334 -1.815
O -2.079 0.841 -1.246
H 2.290 0.826 0.254
H 1.838 -0.839 0.667
H 0.134 -1.530 -0.520
H -2.902 0.797 -1.750

12
N#CC/N=C/C(=O)O conformer 4, 0.150 eV
N -0.201 3.459 1.652
C -0.328 2.324 1.480
C -0.513 0.880 1.312
N 0.048 0.421 0.043
C -0.061 -0.822 -0.173
C 0.460 -1.446 -1.425
O 0.337 -2.626 -1.633
O 1.053 -0.588 -2.256
H -1.581 0.665 1.360
H -0.030 0.375 2.150
H -0.532 -1.536 0.505
H 1.348 -1.106 -3.016

### N#CC/N=C/C1CCC1

1: C2-C3-N4-C5 120°; N4-C5-C6-C7 3° | 0.000
2: C2-C3-N4-C5 -119°; N4-C5-C6-C7 -130° | 0.002
3: C2-C3-N4-C5 120°; N4-C5-C6-C7 -3° | 0.006
4: C2-C3-N4-C5 -122°; N4-C5-C6-C7 101° | 0.021

19
N#CC/N=C/C1CCC1 conformer 1, 0.000 eV
N 1.212 1.519 3.964
C 0.288 1.131 3.389
C -0.881 0.613 2.669
N -0.653 0.671 1.234
C -0.690 -0.438 0.617
C -0.453 -0.536 -0.846
C -0.081 0.725 -1.647
C 0.908 -0.141 -2.458
C 0.891 -1.169 -1.306
H -1.733 1.247 2.915
H -1.089 -0.399 3.034
H -0.874 -1.381 1.149
H -1.283 -1.072 -1.311
H 0.434 1.435 -1.005
H -0.878 1.235 -2.181
H 1.866 0.298 -2.724
H 0.440 -0.548 -3.353
H 0.896 -2.227 -1.555
H 1.678 -0.962 -0.582

19
N#CC/N=C/C1CCC1 conformer 2, 0.002 eV
N 1.394 4.170 -2.077
C 1.622 3.336 -1.310
C 1.906 2.296 -0.314
N 1.335 1.025 -0.732
C 0.468 0.520 0.048
C -0.192 -0.777 -0.233
C -1.739 -0.832 -0.157
C -1.615 -2.225 0.495
C -0.167 -1.856 0.880
H 2.988 2.188 -0.246
H 1.532 2.638 0.657
H 0.167 1.028 0.975
H 0.173 -1.174 -1.178
H -2.115 -0.098 0.557
H -2.288 -0.736 -1.090
H -1.634 -3.014 -0.255
H -2.306 -2.476 1.295
H 0.603 -2.621 0.817
H -0.131 -1.391 1.866

19
N#CC/N=C/C1CCC1 conformer 3, 0.006 eV
N -0.155 0.250 -4.770
C 0.347 0.531 -3.768
C 1.007 0.875 -2.504
N 0.161 0.511 -1.378
C 0.650 -0.328 -0.560
C -0.083 -0.763 0.657
C -1.452 -0.144 0.987
C -1.039 -0.137 2.475
C 0.435 -0.239 2.027
H 1.161 1.954 -2.492
H 1.987 0.387 -2.484
H 1.652 -0.750 -0.709
H -0.125 -1.854 0.679
H -2.338 -0.704 0.700
H -1.516 0.862 0.577
H -1.322 0.723 3.076
H -1.359 -1.046 2.981
H 1.106 -0.878 2.595
H 0.883 0.749 1.913

19
N#CC/N=C/C1CCC1 conformer 4, 0.021 eV
N -0.478 -1.477 -4.383
C -0.560 -0.670 -3.560
C -0.692 0.358 -2.521
N -0.090 -0.102 -1.281
C -0.854 -0.144 -0.268
C -0.381 -0.545 1.086
C -0.144 0.704 1.989
C 1.357 0.613 1.636
C 1.128 -0.846 1.183
H -0.161 1.247 -2.862
H -1.754 0.610 -2.420
H -1.910 0.148 -0.340
H -1.069 -1.289 1.490
H -0.332 0.467 3.034
H -0.677 1.617 1.729
H 1.610 1.251 0.793
H 2.066 0.784 2.442
H 1.613 -1.171 0.268
H 1.329 -1.553 1.985

### N#CC/N=C/CF

1: C2-C3-N4-C5 -119°; N4-C5-C6-F7 142° | 0.000
2: C2-C3-N4-C5 119°; N4-C5-C6-F7 -2° | 0.086
3: C2-C3-N4-C5 -180°; N4-C5-C6-F7 0° | 0.170

12
N#CC/N=C/CF conformer 1, 0.000 eV
N -3.237 1.470 -0.340
C -2.344 0.812 -0.662
C -1.202 -0.004 -1.089
N -0.440 -0.444 0.070
C 0.765 -0.059 0.127
C 1.619 -0.428 1.296
F 2.898 -0.708 0.846
H -0.607 0.578 -1.800
H -1.590 -0.883 -1.601
H 1.236 0.561 -0.643
H 1.686 0.407 1.995
H 1.216 -1.302 1.801

12
N#CC/N=C/CF conformer 2, 0.086 eV
N -1.846 -1.143 2.835
C -1.220 -0.390 2.221
C -0.455 0.584 1.435
N 0.386 -0.102 0.466
C 0.163 0.166 -0.749
C 0.950 -0.448 -1.862
F 1.938 -1.273 -1.405
H 0.187 1.137 2.120
H -1.160 1.287 0.978
H -0.621 0.861 -1.071
H 0.278 -1.023 -2.503
H 1.401 0.343 -2.465

12
N#CC/N=C/CF conformer 3, 0.170 eV
N -1.169 -2.969 2.077
C -0.877 -1.902 1.744
C -0.517 -0.531 1.370
N -0.081 -0.467 -0.023
C 0.254 0.681 -0.432
C 0.727 0.925 -1.829
F 0.745 -0.218 -2.575
H 0.274 -0.197 2.043
H -1.390 0.103 1.537
H 0.225 1.578 0.201
H 0.071 1.653 -2.312
H 1.736 1.344 -1.801

### N#CC/N=C\CF

1: C2-C3-N4-C5 58°; N4-C5-C6-F7 158° | 0.000
2: C2-C3-N4-C5 54°; N4-C5-C6-F7 37° | 0.035
3: C2-C3-N4-C5 -180°; N4-C5-C6-F7 0° | 0.073

12
N#CC/N=C\CF conformer 1, 0.000 eV
N -2.575 0.114 0.381
C -1.597 -0.422 0.685
C -0.323 -1.070 1.016
N 0.531 -1.290 -0.153
C 0.870 -0.282 -0.847
C 0.494 1.159 -0.649
F 1.436 1.942 -1.287
H 0.191 -0.459 1.762
H -0.537 -2.034 1.469
H 1.519 -0.463 -1.700
H 0.475 1.438 0.405
H -0.484 1.368 -1.083

12
N#CC/N=C\CF conformer 2, 0.035 eV
N -2.229 -0.130 1.278
C -1.078 -0.187 1.368
C 0.383 -0.308 1.423
N 0.938 -0.992 0.252
C 0.668 -0.576 -0.917
C -0.162 0.608 -1.341
F 0.018 1.677 -0.482
H 0.638 -0.899 2.300
H 0.814 0.684 1.540
H 1.091 -1.156 -1.735
H -1.223 0.351 -1.349
H 0.142 0.928 -2.336

12
N#CC/N=C\CF conformer 3, 0.073 eV
N -2.274 2.913 0.833
C -1.552 2.019 0.717
C -0.628 0.882 0.618
N -0.510 0.473 -0.780
C 0.235 -0.497 -1.110
C 1.114 -1.411 -0.306
F 1.099 -1.147 1.046
H -1.010 0.078 1.244
H 0.332 1.187 1.032
H 0.265 -0.734 -2.174
H 2.141 -1.320 -0.662
H 0.788 -2.442 -0.458